Computed electron affinities of radicals (isolated molecules, 298.15 K, ±0.5 kcal/mol):

| radical | anion | electron affinity (kcal/mol) |
| --- | --- | --- |
| C[C](CCF)C(=O)O | C[C-](CCF)C(=O)O | 38.1 |
| CC(CCF)C([O])=O | CC(CCF)C(=O)[O-] | 83.2 |